Isomers, computed (gas phase, 298.15 K)

C14H16BNO6S (±1 kcal/mol)

isomer	relative enthalpy (kcal/mol)
CCc1cc(B(O)O)c(Oc2cccnc2)c(O)c1S(C)(=O)=O	7.9
CC(=O)c1cc2c(B(O)O)ccc(S(C)(=O)=O)c2nc1CCO	0.0

C12H22O2 (±0.2 kcal/mol)

isomer	relative enthalpy (kcal/mol)
OCCOC[C@@H]1C[C@@H]2CCCC[C@@H]2C1	2.2
OCCOC[C@H]1C[C@@H]2CCCC[C@@H]2C1	0.9
OCCOCC1C[C@H]2CCCC[C@@H]2C1	0.0

C11H15NO (±0.2 kcal/mol)

isomer	relative enthalpy (kcal/mol)
C=C[C@H](O/C=C/CC#N)C1CCC1	0.5
C=C[C@H](O/C=C\CC#N)C1CCC1	0.0

C15H25NO4S3 (±0.3 kcal/mol)

isomer	relative enthalpy (kcal/mol)
C[C@]1(CCO)SCCC[C@H](CCO)[C@H]([C@@H](O)c2scnc2O)S1	5.4
C[C@]1(CCO)SCCC[C@H](CCO)[C@@H]([C@@H](O)c2scnc2O)S1	5.2
C[C@]1(CCO)SCCC[C@H](CCO)[C@H]([C@H](O)c2scnc2O)S1	3.8
C[C@]1(CCO)SCCC[C@@H](CCO)[C@H]([C@@H](O)c2scnc2O)S1	0.0

C5H8N2O4 (±0.5 kcal/mol)

isomer	relative enthalpy (kcal/mol)
O=[N+]([O-])[C@H]1CCC[C@@H]1[N+](=O)[O-]	112.6
O=[N+]([O-])[C@H]1CC[C@H]([N+](=O)[O-])C1	109.4
COCC[C@](O)(C#N)[N+](=O)[O-]	79.0
NC[C@H](O)/C=C/C(=O)[N+](=O)[O-]	76.0
NCC(=O)/C=C/[C@H](O)[N+](=O)[O-]	73.7
N#C[C@](O)(CCCO)[N+](=O)[O-]	71.0
N#C[C@](O)(CCO)C[N+](=O)[O-]	68.4
C=C[C@H](N)OC(=O)C[N+](=O)[O-]	65.7
N#CC[C@H](O)[C@@H](O)C[N+](=O)[O-]	61.2
CC(=O)OC/C(=N\O)C(N)=O	12.4
CC(=O)NC/C(=N\O)C(=O)O	8.7
NC(=O)C/C(CC(=O)O)=N\O	0.0

C9H16O2S (±0.5 kcal/mol)

isomer	relative enthalpy (kcal/mol)
C=C[C@H](CCO)OC/C=C\SC	58.0
CSC(=O)/C=C/[C@H](O)C(C)(C)C	20.0
CS[C@H]1C[C@H](C(C)(C)C)C(=O)O1	2.3
COC(=O)[C@H]1CC[C@H](S)C[C@@H]1C	0.0

C7H10ClN (±0.19 kcal/mol)

isomer	relative enthalpy (kcal/mol)
NC/C=C/C=C\C=C\Cl	1.9
NC/C=C/C=C\C=C/Cl	1.6
NC/C=C/C=C/C=C/Cl	0.5
NC/C=C/C=C/C=C\Cl	0.0

C3H7NOSi (±0.3 kcal/mol)

isomer	relative enthalpy (kcal/mol)
O=C1C[C@H]([SiH3])N1	43.8
O=C1NC[C@H]1[SiH3]	40.5
N#C[SiH2]CCO	30.3
CO[SiH2]CC#N	12.1
N#CCC[SiH2]O	0.0